Calculated proton affinities of CC(=O)C1CCCC(C(=O)O)O1 (gas phase, 298.15 K, machine-learned potential, ±2 kJ/mol):

ion formed: atom, proton affinity (kJ/mol)
CC(=O)C1CCCC(C(O)=[OH+])O1: O, 864.4
CC(=O)C1CCCC(C(=O)O)[OH+]1: O, 851.5